## Computed vibrations (isolated molecules, harmonic)

### N#Cc1ccc(CSC(=O)CC2CCC2)cc1, C14H15NOS

Vibrational wavenumbers, cm⁻¹: 10, 20, 40, 54, 77, 89, 127, 138, 164, 172, 206, 260, 298, 340, 384, 396, 407, 416, 480, 505, 548, 560, 568, 634, 654, 684, 722, 736, 756, 771, 801, 838, 852, 858, 880, 898, 921, 937, 970, 976, 982, 991, 1028, 1041, 1076, 1124, 1126, 1156, 1176, 1199, 1200, 1220, 1223, 1232, 1259, 1262, 1268, 1273, 1276, 1299, 1319, 1322, 1349, 1383, 1444, 1459, 1478, 1483, 1491, 1517, 1547, 1612, 1659, 1740, 2279, 3044, 3051, 3054, 3068, 3072, 3078, 3104, 3112, 3118, 3136, 3141, 3180, 3202, 3210, 3216
Zero-point energy: 162.2 kcal/mol
Entropy at 298.15 K (vibrations below 60 cm^-1 counted as 60): 544.3 J/(mol K)
Rotational constants (GHz): 0.561, 0.281, 0.217

### FCC[C@@H](Cl)Cc1ccccc1, C10H12ClF

Vibrational wavenumbers, cm⁻¹: 32, 44, 60, 90, 129, 206, 232, 260, 349, 366, 390, 411, 491, 546, 576, 629, 693, 714, 768, 824, 853, 861, 875, 929, 957, 989, 1007, 1019, 1050, 1053, 1071, 1094, 1112, 1136, 1173, 1195, 1200, 1227, 1236, 1274, 1306, 1330, 1347, 1352, 1371, 1413, 1428, 1466, 1487, 1494, 1523, 1534, 1633, 1654, 3041, 3050, 3071, 3090, 3097, 3114, 3129, 3168, 3172, 3187, 3197, 3209
Zero-point energy: 124.4 kcal/mol
Entropy at 298.15 K (vibrations below 60 cm^-1 counted as 60): 452.1 J/(mol K)
Rotational constants (GHz): 1.300, 0.438, 0.387

### O=c1cc(Oc2ccccc2)oc2ccccc12, C15H10O3

Vibrational wavenumbers, cm⁻¹: 21, 31, 62, 97, 147, 168, 207, 244, 278, 305, 410, 419, 438, 443, 485, 512, 532, 546, 580, 623, 651, 679, 680, 684, 705, 760, 770, 784, 796, 829, 836, 846, 887, 908, 931, 982, 985, 1006, 1008, 1008, 1021, 1043, 1048, 1092, 1110, 1144, 1169, 1173, 1180, 1220, 1254, 1267, 1273, 1319, 1334, 1345, 1353, 1426, 1490, 1503, 1512, 1530, 1620, 1643, 1646, 1661, 1672, 1717, 3191, 3192, 3199, 3203, 3207, 3212, 3213, 3217, 3218, 3240
Zero-point energy: 133.2 kcal/mol
Entropy at 298.15 K (vibrations below 60 cm^-1 counted as 60): 484.7 J/(mol K)
Rotational constants (GHz): 1.230, 0.218, 0.198

### O=C(Cn1cnnn1)c1ccccn1, C8H7N5O

Vibrational wavenumbers, cm⁻¹: 28, 34, 64, 84, 153, 164, 281, 312, 344, 397, 421, 479, 576, 624, 660, 674, 729, 753, 775, 789, 842, 864, 927, 965, 980, 996, 1012, 1023, 1025, 1045, 1065, 1114, 1118, 1164, 1166, 1205, 1263, 1289, 1296, 1319, 1330, 1401, 1449, 1463, 1476, 1504, 1533, 1619, 1635, 1772, 3081, 3149, 3185, 3200, 3215, 3224, 3301
Zero-point energy: 96.6 kcal/mol
Entropy at 298.15 K (vibrations below 60 cm^-1 counted as 60): 444.4 J/(mol K)
Rotational constants (GHz): 2.582, 0.324, 0.299

### CO[C@@]1(C)CN[C@@H]2[C@@H]1[C@H](O)C[C@H]2NC[C@@H]1O[C@@H](C)CCS1, C15H28N2O3S

Vibrational wavenumbers, cm⁻¹: 16, 22, 34, 44, 67, 100, 102, 124, 128, 164, 185, 194, 209, 220, 226, 256, 262, 272, 281, 297, 298, 326, 351, 358, 370, 397, 423, 459, 464, 474, 488, 522, 533, 552, 591, 610, 620, 635, 682, 721, 772, 804, 816, 858, 866, 892, 902, 928, 935, 943, 949, 978, 995, 1025, 1037, 1054, 1062, 1065, 1069, 1092, 1095, 1106, 1107, 1119, 1131, 1140, 1141, 1166, 1171, 1187, 1189, 1196, 1200, 1216, 1222, 1227, 1240, 1242, 1255, 1258, 1283, 1291, 1296, 1306, 1320, 1332, 1338, 1345, 1349, 1351, 1372, 1379, 1386, 1405, 1408, 1411, 1422, 1423, 1435, 1452, 1469, 1478, 1483, 1486, 1492, 1495, 1498, 1505, 1508, 1510, 1513, 1516, 1528, 2873, 2971, 2997, 3000, 3013, 3018, 3031, 3035, 3036, 3040, 3044, 3046, 3052, 3065, 3088, 3093, 3101, 3110, 3111, 3112, 3114, 3122, 3127, 3136, 3139, 3489, 3535, 3841
Zero-point energy: 271.4 kcal/mol
Entropy at 298.15 K (vibrations below 60 cm^-1 counted as 60): 638.8 J/(mol K)
Rotational constants (GHz): 0.583, 0.123, 0.114

### CO[C@@]1(C)CN[C@@H]2[C@H]1[C@@H](O)C[C@H]2NC[C@H]1O[C@H](C)CCS1, C15H28N2O3S

Vibrational wavenumbers, cm⁻¹: 19, 26, 37, 60, 94, 106, 126, 131, 153, 172, 199, 206, 217, 233, 238, 246, 259, 283, 297, 311, 334, 344, 356, 370, 398, 417, 437, 445, 477, 513, 529, 567, 575, 626, 653, 666, 697, 702, 727, 765, 802, 814, 830, 851, 864, 879, 902, 916, 923, 931, 933, 957, 967, 970, 991, 999, 1029, 1035, 1041, 1073, 1080, 1089, 1096, 1098, 1116, 1130, 1138, 1149, 1161, 1170, 1190, 1193, 1199, 1211, 1226, 1226, 1231, 1246, 1250, 1271, 1276, 1289, 1299, 1309, 1315, 1319, 1343, 1344, 1348, 1356, 1375, 1383, 1390, 1396, 1403, 1404, 1409, 1415, 1454, 1459, 1480, 1480, 1486, 1492, 1493, 1496, 1498, 1503, 1504, 1509, 1514, 1521, 1525, 2968, 2994, 3013, 3028, 3034, 3036, 3036, 3040, 3040, 3058, 3061, 3062, 3077, 3088, 3088, 3093, 3102, 3104, 3111, 3112, 3117, 3122, 3122, 3135, 3136, 3512, 3577, 3688
Zero-point energy: 272.4 kcal/mol
Entropy at 298.15 K (vibrations below 60 cm^-1 counted as 60): 621.5 J/(mol K)
Rotational constants (GHz): 0.553, 0.149, 0.139